Enthalpies of homolysis (calculated, isolated molecules, 298.15 K, from a machine-learned potential, ±2 kJ/mol)

C1OCC2CCC2O1:

| bond | radicals formed | enthalpy of homolysis (kJ/mol) |
| --- | --- | --- |
| C-H | [CH]1OCOC2CCC12 + [H] | 396 |
| C-H | [CH]1OCC2CCC2O1 + [H] | 403 |
| C-H | C1OCC2CC[C]2O1 + [H] | 410 |
| C-H | C1OC[C]2CCC2O1 + [H] | 425 |
| C-H | [CH]1CC2COCOC12 + [H] | 426 |
| C-H | [CH]1CC2OCOCC12 + [H] | 428 |

C1OCC2CCSC2O1:

| bond | radicals formed | enthalpy of homolysis (kJ/mol) |
| --- | --- | --- |
| C-H | [CH]1CC2COCOC2S1 + [H] | 386 |
| C-H | C1OCC2CCS[C]2O1 + [H] | 394 |
| C-H | [CH]1OCOC2SCCC12 + [H] | 402 |
| C-H | [CH]1OCC2CCSC2O1 + [H] | 403 |
| C-H | [CH]1CSC2OCOCC12 + [H] | 414 |
| C-H | C1OC[C]2CCSC2O1 + [H] | 421 |